Bond dissociation enthalpies, computed (isolated molecules, 298.15 K, from a machine-learned potential, ±2 kJ/mol):

**CC(=O)N1CC(C(F)(F)F)CC1=O**

bond: radicals formed; bond dissociation enthalpy (kJ/mol)
C-F: CC(=O)N1CC([C](F)F)CC1=O + [F]; 533.2
C-N: C[C]=O + O=C1CC(C(F)(F)F)C[N]1; 415.9
C-H: CC(=O)N1C[C](C(F)(F)F)CC1=O + [H]; 415.5
C-H: [CH2]C(=O)N1CC(C(F)(F)F)CC1=O + [H]; 409.2
C-C: CC(=O)N1C[CH]CC1=O + F[C](F)F; 406.7
C-H: CC(=O)N1CC(C(F)(F)F)[CH]C1=O + [H]; 400.7
C-H: CC(=O)N1[CH]C(C(F)(F)F)CC1=O + [H]; 397.5
C-C: [CH3] + O=[C]N1CC(C(F)(F)F)CC1=O; 383.9

**CC(=O)N1CC(C)CC1=O**

C-H: [CH2]C1CC(=O)N(C(C)=O)C1 + [H]; 428.8
C-N: C[C]=O + CC1C[N]C(=O)C1; 417.9
C-H: [CH2]C(=O)N1CC(C)CC1=O + [H]; 409.0
C-H: C[C]1CC(=O)N(C(C)=O)C1 + [H]; 402.9
C-H: CC(=O)N1[CH]C(C)CC1=O + [H]; 398.9
C-H: CC(=O)N1CC(C)[CH]C1=O + [H]; 397.2
C-C: [CH3] + CC1CC(=O)N([C]=O)C1; 380.7
C-C: CC(=O)N1C[CH]CC1=O + [CH3]; 369.6

**CC(=O)N1CC(C2CC2)CC1=O**

C-H: CC(=O)N1CC(C2[CH]C2)CC1=O + [H]; 456.5
C-H: CC(=O)N1CC([C]2CC2)CC1=O + [H]; 447.5
C-N: C[C]=O + O=C1CC(C2CC2)C[N]1; 417.7
C-H: [CH2]C(=O)N1CC(C2CC2)CC1=O + [H]; 408.9
C-C: CC(=O)N1C[CH]CC1=O + [CH]1CC1; 407.0
C-H: CC(=O)N1[CH]C(C2CC2)CC1=O + [H]; 398.8
C-H: CC(=O)N1C[C](C2CC2)CC1=O + [H]; 397.1
C-H: CC(=O)N1CC(C2CC2)[CH]C1=O + [H]; 396.4
C-C: [CH3] + O=[C]N1CC(C2CC2)CC1=O; 380.5

**CC(=O)N1CC(C=O)CC1=O**

C-N: C[C]=O + O=CC1C[N]C(=O)C1; 417.8
C-H: [CH2]C(=O)N1CC(C=O)CC1=O + [H]; 409.3
C-H: CC(=O)N1CC(C=O)[CH]C1=O + [H]; 398.1
C-H: CC(=O)N1[CH]C(C=O)CC1=O + [H]; 394.0
C-C: [CH3] + O=[C]N1CC(C=O)CC1=O; 384.5
C-H: CC(=O)N1CC([C]=O)CC1=O + [H]; 377.9
C-H: CC(=O)N1C[C](C=O)CC1=O + [H]; 368.7
C-C: CC(=O)N1C[CH]CC1=O + [CH]=O; 335.7

**CC(=O)N1CC(CO)CC1=O**

O-H: CC(=O)N1CC(C[O])CC1=O + [H]; 441.4
C-N: C[C]=O + O=C1CC(CO)C[N]1; 415.9
C-H: CC(=O)N1C[C](CO)CC1=O + [H]; 409.9
C-H: [CH2]C(=O)N1CC(CO)CC1=O + [H]; 409.0
C-H: CC(=O)N1[CH]C(CO)CC1=O + [H]; 399.8
C-H: CC(=O)N1CC([CH]O)CC1=O + [H]; 397.4
C-O: [CH2]C1CC(=O)N(C(C)=O)C1 + [OH]; 397.3
C-H: CC(=O)N1CC(CO)[CH]C1=O + [H]; 396.9
C-C: [CH3] + O=[C]N1CC(CO)CC1=O; 379.7
C-C: CC(=O)N1C[CH]CC1=O + [CH2]O; 355.6

**CC(=O)N1CC(Cl)CC1=O**

C-N: C[C]=O + O=C1CC(Cl)C[N]1; 417.9
C-H: [CH2]C(=O)N1CC(Cl)CC1=O + [H]; 409.4
C-H: CC(=O)N1C[C](Cl)CC1=O + [H]; 403.8
C-H: CC(=O)N1CC(Cl)[CH]C1=O + [H]; 399.4
C-H: CC(=O)N1[CH]C(Cl)CC1=O + [H]; 390.8
C-C: [CH3] + O=[C]N1CC(Cl)CC1=O; 384.2
C-Cl: CC(=O)N1C[CH]CC1=O + [Cl]; 343.0

**CC(=O)N1CC(F)CC1=O**

C-F: CC(=O)N1C[CH]CC1=O + [F]; 468.9
C-H: CC(=O)N1C[C](F)CC1=O + [H]; 420.9
C-N: C[C]=O + O=C1CC(F)C[N]1; 418.5
C-H: [CH2]C(=O)N1CC(F)CC1=O + [H]; 415.6
C-H: CC(=O)N1CC(F)[CH]C1=O + [H]; 408.3
C-H: CC(=O)N1[CH]C(F)CC1=O + [H]; 397.5
C-C: [CH3] + O=[C]N1CC(F)CC1=O; 383.8

**CC(=O)N1CC(N(C)C)CC1=O**

C-N: C[C]=O + CN(C)C1C[N]C(=O)C1; 417.6
C-H: [CH2]C(=O)N1CC(N(C)C)CC1=O + [H]; 409.0
C-H: CC(=O)N1CC(N(C)C)[CH]C1=O + [H]; 403.0
C-H: CC(=O)N1[CH]C(N(C)C)CC1=O + [H]; 399.9
C-H: [CH2]N(C)C1CC(=O)N(C(C)=O)C1 + [H]; 391.7
C-C: [CH3] + CN(C)C1CC(=O)N([C]=O)C1; 381.3
C-H: CC(=O)N1C[C](N(C)C)CC1=O + [H]; 380.8
C-N: C[N]C1CC(=O)N(C(C)=O)C1 + [CH3]; 332.2
C-N: CC(=O)N1C[CH]CC1=O + C[N]C; 328.9